Bonds broken and formed, calculated (isolated molecules, 298.15 K, bond dissociation enthalpies in kcal/mol, ±0.5 kcal/mol)

O=C(C=CCO)CO + F (hydrogen fluoride) → OCC=CF + O=CCO
Broken: C-C in O=C(C=CCO)CO 99.8, F-H in F (hydrogen fluoride) 136.3
Formed: C-F in OCC=CF 123.8, C-H in O=CCO 91.5
ΔH = 236.1 - 215.3 = 20.8 kcal/mol